# Conformers (calculated, isolated molecules, atoms numbered as in the SMILES, hydrogens last, ±0.1 kcal/mol)

## C[S@@](=O)C(=O)CCC(=O)[SiH3]

conformer  shape                                                                 relative energy (kcal/mol)
1          C1-S2-C4-O5 68°; S2-C4-C6-C7 157°; C4-C6-C7-C8 -64°; C6-C7-C8-O9 0°   0.00
2          C1-S2-C4-O5 68°; S2-C4-C6-C7 157°; C4-C6-C7-C8 -64°; C6-C7-C8-O9 -1°  0.01
3          C1-S2-C4-O5 52°; S2-C4-C6-C7 40°; C4-C6-C7-C8 36°; C6-C7-C8-O9 20°    0.09
4          C1-S2-C4-O5 52°; S2-C4-C6-C7 98°; C4-C6-C7-C8 -61°; C6-C7-C8-O9 102°  0.76
5          C1-S2-C4-O5 52°; S2-C4-C6-C7 -168°; C4-C6-C7-C8 68°; C6-C7-C8-O9 6°   1.56

## C[S@@](=O)C(=O)CCC(=O)[Si](C)(C)C

conformer  shape                                                                                      relative energy (kcal/mol)
1          C1-S2-C4-O5 53°; S2-C4-C6-C7 42°; C4-C6-C7-C8 38°; C6-C7-C8-O9 15°; C7-C8-Si10-C11 22°     0.00
2          C1-S2-C4-O5 69°; S2-C4-C6-C7 156°; C4-C6-C7-C8 -63°; C6-C7-C8-O9 -1°; C7-C8-Si10-C11 161°  0.47
3          C1-S2-C4-O5 67°; S2-C4-C6-C7 155°; C4-C6-C7-C8 -64°; C6-C7-C8-O9 3°; C7-C8-Si10-C11 77°    0.49
4          C1-S2-C4-O5 52°; S2-C4-C6-C7 103°; C4-C6-C7-C8 -62°; C6-C7-C8-O9 93°; C7-C8-Si10-C11 34°   1.17

## C[S@@](=O)C(=O)CCC(=O)c1ccc(F)cc1

conformer  shape                                                                                    relative energy (kcal/mol)
1          C1-S2-C4-O5 70°; S2-C4-C6-C7 158°; C4-C6-C7-C8 -65°; C6-C7-C8-O9 0°; C7-C8-C10-C11 0°    0.00
2          C1-S2-C4-O5 54°; S2-C4-C6-C7 46°; C4-C6-C7-C8 44°; C6-C7-C8-O9 0°; C7-C8-C10-C11 4°      1.35
3          C1-S2-C4-O5 50°; S2-C4-C6-C7 -164°; C4-C6-C7-C8 67°; C6-C7-C8-O9 3°; C7-C8-C10-C11 177°  1.65
4          C1-S2-C4-O5 59°; S2-C4-C6-C7 80°; C4-C6-C7-C8 -180°; C6-C7-C8-O9 -99°; C7-C8-C10-C11 3°  2.03

## C[S@@](=O)C(=O)CCC(=O)c1ccc(N)cc1

conformer  shape                                                                                     relative energy (kcal/mol)
1          C1-S2-C4-O5 68°; S2-C4-C6-C7 154°; C4-C6-C7-C8 -64°; C6-C7-C8-O9 3°; C7-C8-C10-C11 179°   0.00
2          C1-S2-C4-O5 69°; S2-C4-C6-C7 155°; C4-C6-C7-C8 -64°; C6-C7-C8-O9 1°; C7-C8-C10-C11 -179°  0.04
3          C1-S2-C4-O5 55°; S2-C4-C6-C7 50°; C4-C6-C7-C8 44°; C6-C7-C8-O9 -6°; C7-C8-C10-C11 4°      1.56
4          C1-S2-C4-O5 53°; S2-C4-C6-C7 -152°; C4-C6-C7-C8 63°; C6-C7-C8-O9 -1°; C7-C8-C10-C11 -1°   1.79
5          C1-S2-C4-O5 59°; S2-C4-C6-C7 -47°; C4-C6-C7-C8 -41°; C6-C7-C8-O9 12°; C7-C8-C10-C11 178°  2.48

## CSC(=O)CCC(=O)C#N

conformer  shape                                                                  relative energy (kcal/mol)
1          C1-S2-C3-O4 0°; S2-C3-C5-C6 -173°; C3-C5-C6-C7 68°; C5-C6-C7-O8 10°    0.00
2          C1-S2-C3-O4 -3°; S2-C3-C5-C6 159°; C3-C5-C6-C7 58°; C5-C6-C7-O8 -149°  0.75
3          C1-S2-C3-O4 2°; S2-C3-C5-C6 -163°; C3-C5-C6-C7 -58°; C5-C6-C7-O8 150°  0.77
4          C1-S2-C3-O4 -2°; S2-C3-C5-C6 148°; C3-C5-C6-C7 171°; C5-C6-C7-O8 -2°   0.91
5          C1-S2-C3-O4 0°; S2-C3-C5-C6 -179°; C3-C5-C6-C7 -180°; C5-C6-C7-O8 0°   0.96

## CSC(=O)CCC(=O)C(=O)O

conformer  shape                                                                                                                    relative energy (kcal/mol)
1          C1-S2-C3-O4 -2°; S2-C3-C5-C6 150°; C3-C5-C6-C7 47°; C5-C6-C7-O8 -136°; C6-C7-C9-O10 7°; hydrogen bond O11-H···O8 2.02 Å  0.00
2          C1-S2-C3-O4 1°; S2-C3-C5-C6 -172°; C3-C5-C6-C7 66°; C5-C6-C7-O8 11°; C6-C7-C9-O10 -1°; hydrogen bond O11-H···O8 2.03 Å   0.02
3          C1-S2-C3-O4 1°; S2-C3-C5-C6 -175°; C3-C5-C6-C7 -178°; C5-C6-C7-O8 2°; C6-C7-C9-O10 0°; hydrogen bond O11-H···O8 2.02 Å   1.35